Proton affinities, calculated (gas phase, 298.15 K, machine-learned potential, ±0.02 eV)

ON1CCOC(Cl)C1

ion formed	atom	proton affinity (eV)
O[NH+]1CCOC(Cl)C1	N	9.131
[OH2+]N1CCOC(Cl)C1	O	8.130
ON1CC[OH+]C(Cl)C1	O	8.064

CCCNC(=O)CBr

ion formed	atom	proton affinity (eV)
CCCNC(=[OH+])CBr	O	9.089

FC(F)COCOCS

ion formed	atom	proton affinity (eV)
FC(F)COC[OH+]CS	O	8.450
FC(F)C[OH+]COCS	O	8.322
FC(F)COCOC[SH2+]	S	8.308

C1CCCOCCC1

ion formed	atom	proton affinity (eV)
C1CCC[OH+]CCC1	O	8.744